## Conformers, calculated (isolated molecules, atoms numbered as in the SMILES, hydrogens last, from a machine-learned potential, ±0.4 kJ/mol)

### N#CC[C@@H]1CC=CCC1

conformer,shape,energy above the lowest (kJ/mol)
1,C2-C3-C4-C5 -173°,0.0
2,C2-C3-C4-C5 64°,0.3
3,C2-C3-C4-C5 177°,1.3
4,C2-C3-C4-C5 52°,14.0

### CN(C)[C@@H]1COC[C@@H]1F

conformer,shape,energy above the lowest (kJ/mol)
1,C1-N2-C4-C5 -64°,0.0
2,C1-N2-C4-C5 -173°,6.3
3,C1-N2-C4-C5 55°,7.5
4,C1-N2-C4-C5 42°,8.3
5,C1-N2-C4-C5 -81°,12.3

### CN(C)[C@@H]1COC[C@H]1F

conformer,shape,energy above the lowest (kJ/mol)
1,C1-N2-C4-C5 -177°,0.0
2,C1-N2-C4-C5 -165°,5.9
3,C1-N2-C4-C5 60°,6.6
4,C1-N2-C4-C5 -76°,7.8
5,C1-N2-C4-C5 -69°,12.0

### NC/C(=N/O)C1CCC1

conformer,shape,energy above the lowest (kJ/mol)
1,H10-N1-C2-C3 -175°; N1-C2-C3-N4 -109°; C3-N4-O5-H14 178°; C2-C3-C6-C7 7°,0.0
2,H10-N1-C2-C3 -56°; N1-C2-C3-N4 -3°; C3-N4-O5-H14 -179°; C2-C3-C6-C7 108°,1.2
3,H10-N1-C2-C3 -57°; N1-C2-C3-N4 103°; C3-N4-O5-H14 -178°; C2-C3-C6-C7 98°,3.8
4,H10-N1-C2-C3 -57°; N1-C2-C3-N4 -1°; C3-N4-O5-H14 180°; C2-C3-C6-C7 -126°,5.8
5,H10-N1-C2-C3 -57°; N1-C2-C3-N4 1°; C3-N4-O5-H14 -179°; C2-C3-C6-C7 107°,6.2

### CCN(C)[C@@]1(S)CCO[C@@H]1OC(=O)[C@@H]1CCCCS1

conformer,shape,energy above the lowest (kJ/mol)
1,C1-C2-N3-C4 -73°; C2-N3-C5-S6 63°; N3-C5-S6-H28 -81°; O9-C10-O11-C12 92°; C10-O11-C12-O13 -2°; C12 on C14 equatorial,0.0
2,C1-C2-N3-C4 71°; C2-N3-C5-S6 -68°; N3-C5-S6-H28 69°; O9-C10-O11-C12 88°; C10-O11-C12-O13 6°; C12 on C14 equatorial,7.3
3,C1-C2-N3-C4 70°; C2-N3-C5-S6 -63°; N3-C5-S6-H28 -86°; O9-C10-O11-C12 81°; C10-O11-C12-O13 6°; C12 on C14 equatorial,7.6
4,C1-C2-N3-C4 82°; C2-N3-C5-S6 -58°; N3-C5-S6-H28 82°; O9-C10-O11-C12 145°; C10-O11-C12-O13 1°; C12 on C14 equatorial,12.6
5,C1-C2-N3-C4 59°; C2-N3-C5-S6 71°; N3-C5-S6-H28 76°; O9-C10-O11-C12 82°; C10-O11-C12-O13 1°; C12 on C14 equatorial,14.6

### CCN(C)[C@@]1(S)CCO[C@H]1OC(=O)[C@H]1CCCCS1

conformer,shape,energy above the lowest (kJ/mol)
1,C1-C2-N3-C4 61°; C2-N3-C5-S6 -80°; N3-C5-S6-H28 53°; O9-C10-O11-C12 -144°; C10-O11-C12-O13 8°; C12 on C14 equatorial,0.0
2,C1-C2-N3-C4 63°; C2-N3-C5-S6 -71°; N3-C5-S6-H28 -162°; O9-C10-O11-C12 -134°; C10-O11-C12-O13 6°; C12 on C14 equatorial,0.7
3,C1-C2-N3-C4 -66°; C2-N3-C5-S6 -84°; N3-C5-S6-H28 -79°; O9-C10-O11-C12 -141°; C10-O11-C12-O13 3°; C12 on C14 equatorial,6.8
4,C1-C2-N3-C4 45°; C2-N3-C5-S6 53°; N3-C5-S6-H28 -173°; O9-C10-O11-C12 -151°; C10-O11-C12-O13 16°; C12 on C14 equatorial,7.4